Bond dissociation enthalpies (computed, isolated molecules, 298.15 K, machine-learned potential, ±2 kJ/mol)

N#CCCc1cccc(Cc2ccccc2)c1:

bond: radicals formed; bond dissociation enthalpy (kJ/mol)
- C-C: [CH2]C#N + [CH2]c1cccc(Cc2ccccc2)c1; 301.9
- C-H: N#CCCc1cccc([CH]c2ccccc2)c1 + hydrogen atom ([H]); 351.9
- C-H: N#CC[CH]c1cccc(Cc2ccccc2)c1 + hydrogen atom ([H]); 376.2
- C-C: [CH2]c1cccc(CCC#N)c1 + phenyl radical ([c]1ccccc1); 383.5
- C-C: N#CCCc1c[c]ccc1 + benzyl radical ([CH2]c1ccccc1); 384.4
- C-H: N#C[CH]Cc1cccc(Cc2ccccc2)c1 + hydrogen atom ([H]); 394.0
- C-C: [CH2]CC#N + [c]1cccc(Cc2ccccc2)c1; 439.0
- C-H: N#CCCc1cccc(Cc2[c]cccc2)c1 + hydrogen atom ([H]); 470.3
- C-H: N#CCCc1c[c]cc(Cc2ccccc2)c1 + hydrogen atom ([H]); 470.9
- C-H: N#CCCc1[c]ccc(Cc2ccccc2)c1 + hydrogen atom ([H]); 471.5
- C-H: N#CCCc1cccc(Cc2c[c]ccc2)c1 + hydrogen atom ([H]); 471.6
- C-H: N#CCCc1cccc(Cc2cc[c]cc2)c1 + hydrogen atom ([H]); 471.7
- C-H: N#CCCc1[c]c(Cc2ccccc2)ccc1 + hydrogen atom ([H]); 472.3
- C-H: N#CCCc1cc[c]c(Cc2ccccc2)c1 + hydrogen atom ([H]); 473.2
- C-C: [C]#N + [CH2]Cc1cccc(Cc2ccccc2)c1; 512.3

N#CCCc1cccc(N)c1:

- C-C: [CH2]C#N + [CH2]c1cccc(N)c1; 300.8
- C-H: N#CC[CH]c1cccc(N)c1 + hydrogen atom ([H]); 375.7
- N-H: N#CCCc1cccc([NH])c1 + hydrogen atom ([H]); 383.2
- C-H: N#C[CH]Cc1cccc(N)c1 + hydrogen atom ([H]); 391.6
- C-C: [CH2]CC#N + Nc1c[c]ccc1; 436.7
- C-N: N#CCCc1c[c]ccc1 + amino radical ([NH2]); 438.8
- C-H: N#CCCc1c[c]cc(N)c1 + hydrogen atom ([H]); 470.8
- C-H: N#CCCc1cc[c]c(N)c1 + hydrogen atom ([H]); 475.0
- C-H: N#CCCc1[c]ccc(N)c1 + hydrogen atom ([H]); 475.1
- C-H: N#CCCc1[c]c(N)ccc1 + hydrogen atom ([H]); 475.3
- C-C: [C]#N + [CH2]Cc1cccc(N)c1; 510.5

N#CCCc1cccc(O)c1:

- C-C: [CH2]C#N + [CH2]c1cccc(O)c1; 299.1
- O-H: N#CCCc1cccc([O])c1 + hydrogen atom ([H]); 369.1
- C-H: N#CC[CH]c1cccc(O)c1 + hydrogen atom ([H]); 375.8
- C-H: N#C[CH]Cc1cccc(O)c1 + hydrogen atom ([H]); 391.2
- C-C: [CH2]CC#N + Oc1c[c]ccc1; 436.3
- C-O: N#CCCc1c[c]ccc1 + hydroxyl radical ([OH]); 468.5
- C-H: N#CCCc1c[c]cc(O)c1 + hydrogen atom ([H]); 471.9
- C-H: N#CCCc1[c]ccc(O)c1 + hydrogen atom ([H]); 475.3
- C-H: N#CCCc1[c]c(O)ccc1 + hydrogen atom ([H]); 475.8
- C-H: N#CCCc1cc[c]c(O)c1 + hydrogen atom ([H]); 476.9
- C-C: [C]#N + [CH2]Cc1cccc(O)c1; 508.6

N#CCCc1cccc(S)c1:

- C-C: [CH2]C#N + [CH2]c1cccc(S)c1; 298.2
- S-H: N#CCCc1cccc([S])c1 + hydrogen atom ([H]); 337.5
- C-S: N#CCCc1c[c]ccc1 + sulfanyl radical ([SH]); 367.9
- C-H: N#CC[CH]c1cccc(S)c1 + hydrogen atom ([H]); 377.0
- C-H: N#C[CH]Cc1cccc(S)c1 + hydrogen atom ([H]); 391.2
- C-C: [CH2]CC#N + Sc1c[c]ccc1; 435.0
- C-H: N#CCCc1c[c]cc(S)c1 + hydrogen atom ([H]); 471.8
- C-H: N#CCCc1[c]ccc(S)c1 + hydrogen atom ([H]); 473.5
- C-H: N#CCCc1[c]c(S)ccc1 + hydrogen atom ([H]); 473.8
- C-H: N#CCCc1cc[c]c(S)c1 + hydrogen atom ([H]); 474.2
- C-C: [C]#N + [CH2]Cc1cccc(S)c1; 507.7

N#Cc1cccc(CCBr)c1:

- C-Br: [CH2]Cc1cccc(C#N)c1 + bromine atom ([Br]); 297.4
- C-C: [CH2]c1cccc(C#N)c1 + [CH2]Br; 325.3
- C-H: N#Cc1cccc([CH]CBr)c1 + hydrogen atom ([H]); 364.7
- C-H: N#Cc1cccc(C[CH]Br)c1 + hydrogen atom ([H]); 414.2
- C-C: N#Cc1c[c]ccc1 + [CH2]CBr; 423.2
- C-H: N#Cc1cc[c]c(CCBr)c1 + hydrogen atom ([H]); 472.4
- C-H: N#Cc1c[c]cc(CCBr)c1 + hydrogen atom ([H]); 474.6
- C-H: N#Cc1[c]c(CCBr)ccc1 + hydrogen atom ([H]); 479.3
- C-H: N#Cc1[c]ccc(CCBr)c1 + hydrogen atom ([H]); 480.7
- C-C: [C]#N + BrCCc1c[c]ccc1; 557.7

N#Cc1cccc(CCC=O)c1:

- C-C: [CH2]c1cccc(C#N)c1 + [CH2]C=O; 298.7
- C-C: [CH2]Cc1cccc(C#N)c1 + formyl radical ([CH]=O); 352.7
- C-H: N#Cc1cccc([CH]CC=O)c1 + hydrogen atom ([H]); 375.7
- C-H: N#Cc1cccc(CC[C]=O)c1 + hydrogen atom ([H]); 375.7
- C-H: N#Cc1cccc(C[CH]C=O)c1 + hydrogen atom ([H]); 380.5
- C-C: N#Cc1c[c]ccc1 + [CH2]CC=O; 434.0
- C-H: N#Cc1cc[c]c(CCC=O)c1 + hydrogen atom ([H]); 472.7
- C-H: N#Cc1c[c]cc(CCC=O)c1 + hydrogen atom ([H]); 473.8
- C-H: N#Cc1[c]c(CCC=O)ccc1 + hydrogen atom ([H]); 476.8
- C-H: N#Cc1[c]ccc(CCC=O)c1 + hydrogen atom ([H]); 479.8
- C-C: [C]#N + O=CCCc1c[c]ccc1; 560.8

N#Cc1cccc(CCCO)c1:

- C-C: [CH2]c1cccc(C#N)c1 + [CH2]CO; 330.5
- C-C: [CH2]Cc1cccc(C#N)c1 + [CH2]O; 367.7
- C-H: N#Cc1cccc([CH]CCO)c1 + hydrogen atom ([H]); 371.0
- C-O: [CH2]CCc1cccc(C#N)c1 + hydroxyl radical ([OH]); 398.1
- C-H: N#Cc1cccc(CC[CH]O)c1 + hydrogen atom ([H]); 398.2
- C-H: N#Cc1cccc(C[CH]CO)c1 + hydrogen atom ([H]); 420.8
- C-C: N#Cc1c[c]ccc1 + [CH2]CCO; 438.9
- O-H: N#Cc1cccc(CCC[O])c1 + hydrogen atom ([H]); 440.8
- C-H: N#Cc1cc[c]c(CCCO)c1 + hydrogen atom ([H]); 472.0
- C-H: N#Cc1c[c]cc(CCCO)c1 + hydrogen atom ([H]); 473.3
- C-H: N#Cc1[c]c(CCCO)ccc1 + hydrogen atom ([H]); 478.1
- C-H: N#Cc1[c]ccc(CCCO)c1 + hydrogen atom ([H]); 479.8
- C-C: [C]#N + OCCCc1c[c]ccc1; 561.1

N#Cc1cccc(CCCc2ccccc2)c1:

- C-C: [CH2]Cc1cccc(C#N)c1 + benzyl radical ([CH2]c1ccccc1); 330.1
- C-C: [CH2]c1cccc(C#N)c1 + [CH2]Cc1ccccc1; 332.2
- C-H: N#Cc1cccc([CH]CCc2ccccc2)c1 + hydrogen atom ([H]); 364.6
- C-H: N#Cc1cccc(CC[CH]c2ccccc2)c1 + hydrogen atom ([H]); 366.6
- C-H: N#Cc1cccc(C[CH]Cc2ccccc2)c1 + hydrogen atom ([H]); 414.4
- C-C: [CH2]CCc1cccc(C#N)c1 + phenyl radical ([c]1ccccc1); 434.4
- C-C: N#Cc1c[c]ccc1 + [CH2]CCc1ccccc1; 439.0
- C-H: N#Cc1cccc(CCCc2[c]cccc2)c1 + hydrogen atom ([H]); 468.8
- C-H: N#Cc1cccc(CCCc2c[c]ccc2)c1 + hydrogen atom ([H]); 470.5
- C-H: N#Cc1cc[c]c(CCCc2ccccc2)c1 + hydrogen atom ([H]); 471.4
- C-H: N#Cc1cccc(CCCc2cc[c]cc2)c1 + hydrogen atom ([H]); 472.7
- C-H: N#Cc1c[c]cc(CCCc2ccccc2)c1 + hydrogen atom ([H]); 473.2
- C-H: N#Cc1[c]c(CCCc2ccccc2)ccc1 + hydrogen atom ([H]); 477.6
- C-H: N#Cc1[c]ccc(CCCc2ccccc2)c1 + hydrogen atom ([H]); 479.9
- C-C: [C]#N + [c]1cccc(CCCc2ccccc2)c1; 561.1